Computed heats of reaction (isolated molecules, 298.15 K, ±0.7 kcal/mol)

| reaction | heat of reaction (kcal/mol) | Gibbs energy of reaction (kcal/mol) | log10 K |
| --- | --- | --- | --- |
| CC(C)CC=CCl + Br -> CC(C)CCC(Cl)Br | -13.6 | -2.5 | 1.8 |
| CC(C)CC=CCl + C -> C=CCl + CCC(C)C | 6.2 | 4.3 | -3.1 |
| C#Cc1cnccc1N(C)C + [H][H] -> C=Cc1cnccc1N(C)C | -40.5 | -31.2 | 22.9 |
| C#Cc1cnccc1N(C)C + ClCl -> C#Cc1cnccc1N(C)CCl + Cl | -30.1 | -29.4 | 21.6 |
| CC(C)(C)CC(=O)Nc1cccc(Br)c1 + ClCl -> CC(C)(C)CC(=O)Nc1cc(Br)ccc1Cl + Cl | -29.9 | -29.1 | 21.4 |
| CC(C)(C)CC(=O)Nc1cccc(Br)c1 + O[N+](=O)[O-] -> CC(C)(C)CC(=O)Nc1cc(Br)cc([N+](=O)[O-])c1 + O | -29.2 | -27.5 | 20.2 |
| C=C(C)C(O)C(O)COC(C)=O + [H][H] -> CC(=O)OCC(O)C(O)C(C)C | -28.5 | -18.9 | 13.9 |
| C=C(C)C(O)C(O)COC(C)=O -> C=C(C)C(O)=CCOC(C)=O + O | 2.7 | -8.8 | 6.5 |
| Cc1nc2ccc(Br)cc2[nH]1 + Cl -> Cc1nc2ccc(Cl)cc2[nH]1 + Br | 1.1 | 1.2 | -0.9 |
| Cc1nc2ccc(Br)cc2[nH]1 + ClCl -> Cc1nc2cc(Cl)c(Br)cc2[nH]1 + Cl | -26.6 | -26.0 | 19.1 |